**Computed isomers (isolated molecules, 298.15 K)**

C15H16N6S (±4 kJ/mol)

isomer: ΔH relative to the lowest isomer listed (kJ/mol)
CN(Cc1nnsn1)c1ccnnc1CCc1ccccc1: 123
NCc1nc(CCc2cnns2)ncc1Cc1cccnc1: 0

C13H17NO2S (±1.1 kJ/mol)

C[C@H]1C[C@](Oc2ccccc2)(C(N)=O)CCS1: 6
C[C@H]1C[C@@](Oc2ccccc2)(C(N)=O)CCS1: 0

C9H18N2O3S (±3 kJ/mol)

CC(C)[C@]12NCO[C@H]1CC[C@H]2S(N)(=O)=O: 5
COC(=O)[C@H]1SCC[C@@]1(N)OCCCN: 0
CCC(=O)[C@H]1CCN[C@H](S(N)(=O)=O)CC1: 2

C8H10O5 (±1 kJ/mol)

CC(=O)[C@H]1COC(=O)[C@H]1CC(=O)O: 2
CC(=O)[C@H]1COC(=O)[C@@H]1CC(=O)O: 0

C9H12O3 (±0.9 kJ/mol)

CC(=O)/C=C/[C@H](C=O)CC(C)=O: 0
CC(=O)/C=C\[C@H](C=O)CC(C)=O: 3

C8H12O (±0.8 kJ/mol)

C=C(C)C/C=C/[C@H]1CO1: 0
C=C(C)C/C=C\[C@H]1CO1: 2

C8H6F2O2 (±2 kJ/mol)

O=C(OCF)c1cccc(F)c1: 55
O=C=C(CC(F)F)c1ccco1: 207
O=C(O)c1ccc(C(F)F)cc1: 0
COC(=O)c1cc(F)ccc1F: 82

C6H9BrOS2 (±0.8 kJ/mol)

C=C[C@H](Br)S/C=C\[S@](C)=O: 10
C=C[C@H](Br)S/C=C/[S@](C)=O: 0
C=C[C@H](Br)S/C=C/[S@@](C)=O: 1
C=C[C@H](Br)S/C=C\[S@@](C)=O: 10